## Computed enthalpies of homolysis of CC(=O)ON=COC(F)(F)F (isolated molecules, 298.15 K, machine-learned potential, ±0.5 kcal/mol)

bond	radicals formed	enthalpy of homolysis (kcal/mol)
N-O	CC([O])=O + [N]=COC(F)(F)F	52.9
C-O	acetyl radical, C[C]=O + [O]N=COC(F)(F)F	76.6
C-O	CC(=O)ON=C[O] + F[C](F)F	78.4
C-C	methyl radical, [CH3] + O=[C]ON=COC(F)(F)F	93.7
C-H	[CH2]C(=O)ON=COC(F)(F)F + hydrogen atom, [H]	98.6
C-O	[CH]=NOC(C)=O + [O]C(F)(F)F	103.2
C-H	CC(=O)ON=[C]OC(F)(F)F + hydrogen atom, [H]	109.7
C-F	CC(=O)ON=CO[C](F)F + fluorine atom, [F]	128.3